Calculated electron affinities of radicals (gas phase, 298.15 K, ±2 kJ/mol):

{"radical": "[C]#Cc1cc(N)n[nH]1", "anion": "[C-]#Cc1cc(N)n[nH]1", "electron_affinity_kj_per_mol": 315}
{"radical": "C#Cc1cc([NH])n[nH]1", "anion": "C#Cc1cc([NH-])n[nH]1", "electron_affinity_kj_per_mol": 149}
{"radical": "C#CC1=CC(N)=N[N]1", "anion": "C#Cc1cc(N)n[n-]1", "electron_affinity_kj_per_mol": 244}
{"radical": "[C]#Cc1cc(O)n[nH]1", "anion": "[C-]#Cc1cc(O)n[nH]1", "electron_affinity_kj_per_mol": 331}
{"radical": "C#Cc1cc([O])n[nH]1", "anion": "C#Cc1cc([O-])n[nH]1", "electron_affinity_kj_per_mol": 217}
{"radical": "C#CC1=CC(O)=N[N]1", "anion": "C#Cc1cc(O)n[n-]1", "electron_affinity_kj_per_mol": 279}
{"radical": "[C]#Cc1cc(OC(C)=O)[nH]n1", "anion": "[C-]#Cc1cc(OC(C)=O)[nH]n1", "electron_affinity_kj_per_mol": 300}
{"radical": "C#Cc1cc(OC([CH2])=O)[nH]n1", "anion": "C#Cc1cc(OC([CH2-])=O)[nH]n1", "electron_affinity_kj_per_mol": 265}
{"radical": "C#CC1=N[N]C(OC(C)=O)=C1", "anion": "C#Cc1cc(OC(C)=O)[n-]n1", "electron_affinity_kj_per_mol": 323}
{"radical": "[C]#Cc1cc(OC)[nH]n1", "anion": "[C-]#Cc1cc(OC)[nH]n1", "electron_affinity_kj_per_mol": 291}
{"radical": "C#CC1=N[N]C(OC)=C1", "anion": "C#Cc1cc(OC)[n-]n1", "electron_affinity_kj_per_mol": 272}
{"radical": "[C]#Cc1cc(S(C)(=O)=O)n[nH]1", "anion": "[C-]#Cc1cc(S(C)(=O)=O)n[nH]1", "electron_affinity_kj_per_mol": 373}
{"radical": "C#Cc1cc(S([CH2])(=O)=O)n[nH]1", "anion": "C#Cc1cc(S([CH2-])(=O)=O)n[nH]1", "electron_affinity_kj_per_mol": 229}
{"radical": "C#CC1=CC(S(C)(=O)=O)=N[N]1", "anion": "C#Cc1cc(S(C)(=O)=O)n[n-]1", "electron_affinity_kj_per_mol": 382}
{"radical": "C#Cc1cc([S])n[nH]1", "anion": "C#Cc1cc([S-])n[nH]1", "electron_affinity_kj_per_mol": 229}
{"radical": "C#CC1=CC(S)=N[N]1", "anion": "C#Cc1cc(S)n[n-]1", "electron_affinity_kj_per_mol": 297}
{"radical": "[C]#Cc1cc(SC)[nH]n1", "anion": "[C-]#Cc1cc(SC)[nH]n1", "electron_affinity_kj_per_mol": 300}
{"radical": "C#CC1=N[N]C(SC)=C1", "anion": "C#Cc1cc(SC)[n-]n1", "electron_affinity_kj_per_mol": 284}
{"radical": "[C]#Cc1cc([N+](=O)[O-])[nH]n1", "anion": "[C-]#Cc1cc([N+](=O)[O-])[nH]n1", "electron_affinity_kj_per_mol": 351}
{"radical": "C#CC1=N[N]C([N+](=O)[O-])=C1", "anion": "C#Cc1cc([N+](=O)[O-])[n-]n1", "electron_affinity_kj_per_mol": 401}
{"radical": "[C]#Cc1cc([N+](=O)[O-])n[nH]1", "anion": "[C-]#Cc1cc([N+](=O)[O-])n[nH]1", "electron_affinity_kj_per_mol": 388}
{"radical": "C#CC1=CC([N+](=O)[O-])=N[N]1", "anion": "C#Cc1cc([N+](=O)[O-])n[n-]1", "electron_affinity_kj_per_mol": 401}
{"radical": "C=CC1=CC(Br)=N[N]1", "anion": "C=Cc1cc(Br)n[n-]1", "electron_affinity_kj_per_mol": 308}
{"radical": "C=CC1=CC(C#N)=N[N]1", "anion": "C=Cc1cc(C#N)n[n-]1", "electron_affinity_kj_per_mol": 350}
{"radical": "C=CC1=N[N]C(C(C)(C)C)=C1", "anion": "C=Cc1cc(C(C)(C)C)[n-]n1", "electron_affinity_kj_per_mol": 268}